Computed bond dissociation enthalpies of C=CC(=O)OCCN (isolated molecules, 298.15 K, some bonds left out, ±0.5 kcal/mol)

bond	radicals formed	bond dissociation enthalpy (kcal/mol)
C-C	[CH2]OC(=O)C=C + [CH2]N	82.5
C-N	[CH2]COC(=O)C=C + [NH2]	87.1
C-H	C=CC(=O)OC[CH]N + [H]	89.1
C-O	C=CC([O])=O + [CH2]CN	90.8
C-O	C=C[C]=O + NCC[O]	99.6
N-H	C=CC(=O)OCC[NH] + [H]	100.7
C-C	[CH]=C + NCCO[C]=O	104.5
C-H	C=[C]C(=O)OCCN + [H]	112.0
C-H	[CH]=CC(=O)OCCN + [H]	112.7